# Electron affinities of radicals (computed, isolated molecules, 298.15 K, ±0.02 eV)

| radical | anion | electron affinity (eV) |
| --- | --- | --- |
| CCCNS(=O)(=O)[CH]OC | CCCNS(=O)(=O)[CH-]OC | 1.798 |
| [CH2]S(=O)(=O)NCCC | [CH2-]S(=O)(=O)NCCC | 2.142 |
| CCCNS(=O)(=O)[CH]S | CCCNS(=O)(=O)[CH-]S | 2.191 |
| CCCNS(=O)(=O)[CH]SC | CCCNS(=O)(=O)[CH-]SC | 2.256 |
| [CH2]S(=O)(=O)CS(=O)(=O)NCCC | [CH2-]S(=O)(=O)CS(=O)(=O)NCCC | 2.848 |
| CCC[N]S(C)(=O)=O | CCC[N-]S(C)(=O)=O | 2.867 |
| CCC[N]S(=O)(=O)COC | CCC[N-]S(=O)(=O)COC | 3.040 |
| CCC[N]S(=O)(=O)CSC | CCC[N-]S(=O)(=O)CSC | 3.041 |
| CCCNS(=O)(=O)C[S] | CCCNS(=O)(=O)C[S-] | 3.063 |
| CCC[N]S(=O)(=O)CS | CCC[N-]S(=O)(=O)CS | 3.156 |
| CCCNS(=O)(=O)[CH]S(C)(=O)=O | CCCNS(=O)(=O)[CH-]S(C)(=O)=O | 3.460 |
| CCC[N]S(=O)(=O)C[N+](=O)[O-] | CCC[N-]S(=O)(=O)C[N+](=O)[O-] | 3.633 |
| CCC[N]S(=O)(=O)CS(C)(=O)=O | CCC[N-]S(=O)(=O)CS(C)(=O)=O | 3.647 |